**Calculated reaction thermochemistry (gas phase, 298.15 K, from a machine-learned potential, ±0.8 kcal/mol)**

reaction,type,heat of reaction (kcal/mol),Gibbs energy of reaction (kcal/mol)
NC(=O)c1ccc(S)cn1 + nitric acid (O[N+](=O)[O-]) = NC(=O)c1ccc(S)c([N+](=O)[O-])n1 + water (O),nitration of the aromatic ring with nitric acid,-25.9,-24.1
NC(=O)c1ccc(S)cn1 + water (O) = ammonia (N) + O=C(O)c1ccc(S)cn1,hydrolysis of the C(=O)-N bond,3.7,4.2
NC(=O)c1ccc(S)cn1 + nitric acid (O[N+](=O)[O-]) = NC(=O)c1ncc(S)cc1[N+](=O)[O-] + water (O),nitration of the aromatic ring with nitric acid,-19.3,-17.9